Computed effects of one substituent (gas phase, 298.15 K, from a machine-learned potential, ±0.6 kcal/mol):

Bond dissociation enthalpy:

substituent	molecule	product	bond dissociation enthalpy (kcal/mol)
4-methoxyphenyl	COc1ccc(C(=C=O)Cc2cccs2)cc1	COc1ccc([C]=C=O)cc1 + [CH2]c1cccs1	67.1
cyclopropyl	O=C=C(Cc1cccs1)C1CC1	O=C=[C]C1CC1 + [CH2]c1cccs1	71.3
H	O=C=CCc1cccs1	[CH]=C=O + [CH2]c1cccs1	76.8
fluoro	O=C=C(F)Cc1cccs1	O=C=[C]F + [CH2]c1cccs1	77.1
cyanomethyl	N#CCC(=C=O)Cc1cccs1	N#CC[C]=C=O + [CH2]c1cccs1	79.0

substituent	molecule	product	bond dissociation enthalpy (kcal/mol)
4-methylphenyl	Cc1ccc(CCN=[N+]=[N-])cc1	Cc1ccc([CH]CN=[N+]=[N-])cc1 + [H]	89.2
dimethylphosphino	CP(C)CCN=[N+]=[N-]	CP(C)[CH]CN=[N+]=[N-] + [H]	95.3
nitro	[N-]=[N+]=NCC[N+](=O)[O-]	[N-]=[N+]=NC[CH][N+](=O)[O-] + [H]	98.5
chloromethyl	[N-]=[N+]=NCCCCl	[N-]=[N+]=NC[CH]CCl + [H]	99.9
methyl	CCCN=[N+]=[N-]	C[CH]CN=[N+]=[N-] + [H]	99.9

Proton affinity:

substituent	molecule	product	proton affinity (kcal/mol)
bromo	O=C(CC1CC1)Nc1cccc(Br)c1	[OH+]=C(CC1CC1)Nc1cccc(Br)c1	214.2
carbamoyl	NC(=O)c1cccc(NC(=O)CC2CC2)c1	NC(=O)c1cccc(NC(=[OH+])CC2CC2)c1	215.6
vinyl	C=Cc1cccc(NC(=O)CC2CC2)c1	C=Cc1cccc(NC(=[OH+])CC2CC2)c1	217.1
ethyl	CCc1cccc(NC(=O)CC2CC2)c1	CCc1cccc(NC(=[OH+])CC2CC2)c1	218.6
isopropyl	CC(C)c1cccc(NC(=O)CC2CC2)c1	CC(C)c1cccc(NC(=[OH+])CC2CC2)c1	220.1